Computed geometry (gas phase, Å, at the energy minimum)

**CC(=O)C[C@H](Cc1ccc(Cl)cc1)OC(C)=O, C13H15ClO3**

Rotational constants (GHz): 0.580, 0.242, 0.193

32
CC(=O)C[C@H](Cc1ccc(Cl)cc1)OC(C)=O C13H15ClO3
C 2.7064 -2.2193 0.3605
C 1.2964 -1.9928 0.8362
O 0.5305 -2.9117 1.0356
C 0.8973 -0.5514 1.0512
C -0.5831 -0.3524 1.3204
C -1.5005 -0.7836 0.1793
C -1.0495 -0.3178 -1.1783
C -0.3959 -1.1962 -2.0424
C 0.0707 -0.7754 -3.2835
C -0.1235 0.5446 -3.6632
Cl 0.4506 1.0830 -5.2065
C -0.7791 1.4396 -2.8280
C -1.2374 1.0022 -1.5913
O -0.8232 1.0609 1.5213
C -0.5031 1.5526 2.7332
C -0.8150 3.0173 2.8142
O -0.0291 0.8900 3.6203
H 2.9127 -3.2835 0.3052
H 2.8316 -1.7654 -0.6234
H 3.4141 -1.7342 1.0325
H 1.2038 0.0349 0.1818
H 1.4698 -0.1796 1.9041
H -0.8658 -0.8783 2.2300
H -1.5478 -1.8704 0.1965
H -2.4975 -0.4015 0.4008
H -0.2537 -2.2274 -1.7438
H 0.5711 -1.4607 -3.9517
H -0.9286 2.4607 -3.1466
H -1.7436 1.6969 -0.9353
H -0.2404 3.5544 2.0624
H -1.8698 3.1814 2.6045
H -0.5683 3.3831 3.8041

**CC(=O)C[C@H](OC(C)=O)[Si](C)(C)C, C9H18O3Si**

Rotational constants (GHz): 0.913, 0.498, 0.406

31
CC(=O)C[C@H](OC(C)=O)[Si](C)(C)C C9H18O3Si
C 1.9225 -2.8959 0.2856
C 2.1106 -1.4216 0.5141
O 3.1416 -0.8474 0.2351
C 0.9381 -0.6562 1.0964
C -0.0652 -0.2443 0.0157
O 0.6110 0.5976 -0.9508
C 1.1444 -0.0232 -2.0244
C 1.9604 0.9306 -2.8386
O 0.9889 -1.1936 -2.2636
Si -1.5310 0.7692 0.6662
C -2.4633 -0.2931 1.8868
C -0.8766 2.3078 1.4896
C -2.6063 1.1999 -0.7929
H 2.7746 -3.2978 -0.2528
H 1.0115 -3.0711 -0.2851
H 1.8199 -3.3999 1.2478
H 1.3309 0.2324 1.5900
H 0.4153 -1.2750 1.8294
H -0.4281 -1.1327 -0.5066
H 1.4398 1.8772 -2.9573
H 2.1835 0.4878 -3.8025
H 2.8877 1.1187 -2.2987
H -2.8130 -1.2168 1.4233
H -1.8437 -0.5595 2.7441
H -3.3382 0.2369 2.2664
H -0.3021 2.0705 2.3857
H -1.6942 2.9666 1.7853
H -0.2271 2.8600 0.8099
H -2.9816 0.3010 -1.2838
H -2.0444 1.7751 -1.5292
H -3.4658 1.7968 -0.4852

**CC(=O)C[C@H](OC(C)=O)c1ccc(N)cc1, C12H15NO3**

Rotational constants (GHz): 0.802, 0.310, 0.258

31
CC(=O)C[C@H](OC(C)=O)c1ccc(N)cc1 C12H15NO3
C -1.9441 3.4845 -1.8734
C -1.6011 2.0185 -1.8893
O -2.2015 1.2243 -2.5768
C -0.4448 1.5951 -1.0032
C -0.4317 0.1079 -0.7247
O -1.6135 -0.1325 0.0756
C -2.1038 -1.3872 0.0170
C -3.3339 -1.5149 0.8648
O -1.6079 -2.2690 -0.6339
C 0.8022 -0.3549 -0.0035
C 1.1591 0.1775 1.2353
C 2.3001 -0.2515 1.8959
C 3.1201 -1.2304 1.3285
N 4.3013 -1.6209 1.9622
C 2.7645 -1.7685 0.0915
C 1.6154 -1.3382 -0.5578
H -1.0422 4.0915 -1.9504
H -2.6281 3.7170 -2.6834
H -2.4145 3.7252 -0.9189
H 0.4803 1.8742 -1.5154
H -0.4658 2.1643 -0.0720
H -0.5431 -0.4418 -1.6568
H -3.7137 -2.5277 0.7977
H -3.0929 -1.2719 1.8977
H -4.0865 -0.8076 0.5228
H 0.5314 0.9265 1.7012
H 2.5624 0.1730 2.8566
H 4.6198 -2.5413 1.7091
H 4.2939 -1.4998 2.9611
H 3.3846 -2.5341 -0.3565
H 1.3340 -1.7874 -1.5009

**CC(=O)CC[C@H](CC(C)=O)OC(C)=O, C10H16O4**

Rotational constants (GHz): 0.896, 0.480, 0.368

30
CC(=O)CC[C@H](CC(C)=O)OC(C)=O C10H16O4
C 1.3165 -3.0881 -1.9553
C 0.4111 -2.6487 -0.8395
O -0.7942 -2.7574 -0.9022
C 1.0910 -2.0672 0.3862
C 0.1394 -1.2949 1.2858
C -0.3456 -0.0170 0.6312
C 0.7594 1.0249 0.4026
C 1.0437 1.2294 -1.0714
C 1.1356 2.6421 -1.5658
O 1.1819 0.2713 -1.8040
O -1.3547 0.5195 1.5150
C -2.1086 1.4979 0.9893
C -3.1443 1.9695 1.9646
O -1.9407 1.9427 -0.1205
H 0.7592 -3.6731 -2.6799
H 1.7181 -2.1936 -2.4323
H 2.1563 -3.6644 -1.5666
H 1.9330 -1.4576 0.0539
H 1.5218 -2.9104 0.9339
H -0.7279 -1.9160 1.5043
H 0.6282 -1.0494 2.2304
H -0.8276 -0.2500 -0.3159
H 0.4860 1.9679 0.8702
H 1.6926 0.6933 0.8660
H 1.4475 2.6605 -2.6051
H 0.1505 3.0989 -1.4590
H 1.8294 3.2143 -0.9491
H -3.6778 1.1215 2.3860
H -3.8303 2.6434 1.4646
H -2.6495 2.4905 2.7828

**CC(=O)CC[C@H](CCO)OC(C)=O, C9H16O4**

Rotational constants (GHz): 1.060, 0.552, 0.412

29
CC(=O)CC[C@H](CCO)OC(C)=O C9H16O4
C -1.9830 2.9338 -1.0766
C -1.2945 2.2934 0.0953
O -1.8519 2.1145 1.1564
C 0.1523 1.8879 -0.1122
C 0.6395 0.8750 0.9111
C -0.0605 -0.4685 0.8043
C 0.2837 -1.4374 1.9255
C 1.7552 -1.7945 2.0676
O 2.2434 -2.5971 1.0056
O 0.3303 -1.1061 -0.4497
C -0.5173 -1.0175 -1.4923
C 0.0032 -1.7880 -2.6690
O -1.5429 -0.3858 -1.4741
H -2.1857 2.1541 -1.8120
H -1.3371 3.6751 -1.5473
H -2.9164 3.3889 -0.7607
H 0.2790 1.5283 -1.1343
H 0.7447 2.8052 -0.0433
H 1.7152 0.7338 0.8028
H 0.4526 1.2651 1.9122
H -1.1370 -0.3204 0.7717
H -0.0575 -0.9793 2.8566
H -0.2896 -2.3554 1.7865
H 2.3596 -0.8882 2.1734
H 1.8934 -2.3800 2.9747
H 1.8987 -2.2282 0.1889
H 0.8914 -1.2912 -3.0570
H 0.2898 -2.7918 -2.3651
H -0.7586 -1.8259 -3.4390

**CC(=O)CC[C@H](CF)OC(C)=O, C8H13FO3**

Rotational constants (GHz): 1.116, 0.695, 0.513

25
CC(=O)CC[C@H](CF)OC(C)=O C8H13FO3
C -0.8355 0.3391 3.0615
C -0.5279 -0.7178 2.0398
O -1.2931 -1.6238 1.7904
C 0.8100 -0.6034 1.3332
C 0.8594 -1.3968 0.0385
C -0.0688 -0.8446 -1.0285
C -0.0563 -1.7079 -2.2612
F -0.9832 -1.2417 -3.1752
O 0.3809 0.4591 -1.4530
C -0.2595 1.5276 -0.9472
C 0.2156 2.7883 -1.6037
O -1.0932 1.4659 -0.0787
H -1.0563 1.2645 2.5278
H -1.6949 0.0471 3.6568
H 0.0282 0.5209 3.7016
H 1.5648 -0.9769 2.0316
H 1.0428 0.4499 1.1737
H 0.5610 -2.4248 0.2456
H 1.8789 -1.4106 -0.3515
H -1.0848 -0.7561 -0.6495
H 0.9233 -1.6881 -2.7387
H -0.3230 -2.7311 -1.9996
H -0.2879 3.6396 -1.1605
H 1.2930 2.8817 -1.4831
H 0.0062 2.7399 -2.6700